Calculated geometry of O=C(O)[C@@H]1O[C@@H]2Cc3ccccc3[C@H]2[C@H]1F, C12H11FO3 (gas phase, Å, at the energy minimum):

27
O=C(O)[C@@H]1O[C@@H]2Cc3ccccc3[C@H]2[C@H]1F
H 1.047 -1.446 -2.162
O 2.134 -0.639 0.858
H 3.349 -0.717 -0.841
C -3.010 1.613 -1.017
C 0.008 0.486 1.813
F 1.621 0.474 -2.059
H 2.264 -2.447 1.398
H 1.372 1.197 0.337
C 2.547 -2.651 -0.426
C -3.147 2.098 0.279
O 2.737 -3.300 -1.415
H -2.320 2.166 2.268
C 1.015 0.231 0.707
H -1.836 0.411 -2.367
C 2.412 -1.133 -0.470
H 0.314 1.227 2.547
C -1.149 0.952 0.933
C -2.214 1.773 1.265
C -1.020 0.459 -0.379
H -3.979 2.743 0.523
O 2.432 -3.187 0.791
H -3.736 1.887 -1.769
H -0.242 -0.445 2.329
H -0.103 -1.416 0.003
C 1.258 -0.693 -1.408
C 0.189 -0.427 -0.380
C -1.943 0.782 -1.358

Rotational constants (GHz): 1.229, 0.331, 0.296